Calculated conformers of CC(=O)N[C@H]1CCO[C@H]1SC(N)=O (gas phase, atoms numbered as in the SMILES, hydrogens last, ±0.004 eV)

conformer,shape,ΔE (eV)
1,C1-C2-N4-C5 171°; C2-N4-C5-C6 68°; O8-C9-S10-C11 -155°; C9-S10-C11-N12 164°; S10-C11-N12-H24 -177°; hydrogen bond N4-H···O13 1.96 Å,0.000
2,C1-C2-N4-C5 176°; C2-N4-C5-C6 119°; O8-C9-S10-C11 47°; C9-S10-C11-N12 -155°; S10-C11-N12-H24 178°; hydrogen bond N4-H···O13 1.91 Å,0.049
3,C1-C2-N4-C5 169°; C2-N4-C5-C6 137°; O8-C9-S10-C11 48°; C9-S10-C11-N12 -157°; S10-C11-N12-H24 19°; hydrogen bond N4-H···O13 1.95 Å,0.053
4,C1-C2-N4-C5 173°; C2-N4-C5-C6 75°; O8-C9-S10-C11 -166°; C9-S10-C11-N12 178°; S10-C11-N12-H24 -171°,0.104